Calculated bonds broken and formed (gas phase, 298.15 K, bond dissociation enthalpies in kJ/mol, from a machine-learned potential, ±2 kJ/mol):

NC(=O)C1CC(S)CCC1=O + hydrogen sulfide (S) -> NS + O=CC1CC(S)CCC1=O; broken N-C in NC(=O)C1CC(S)CCC1=O 423.1, S-H in hydrogen sulfide (S) 380.5; formed N-S in NS 278.6, C-H in O=CC1CC(S)CCC1=O 374.4; ΔH 803.6 - 653.0 = 150.6 kJ/mol